Enthalpies of isomers of C8H13NO (computed, gas phase, 298.15 K, machine-learned potential, ±0.2 kcal/mol)

isomer: enthalpy above the lowest of these (kcal/mol)
N#C[C@@H]1CCCC[C@H]1CO: 0.4
N#C[C@@H]1CCCC[C@@H]1CO: 0.0